Calculated positions (Å), relaxed positions (Å), forces (eV/Å, ±0.009) and work on the way back, half of force times distance (eV), distorted molecules. Atoms in the order of the SMILES, hydrogens last

**C=C[C@H](N/C=C/OC(C)=O)[S@](C)=O**

atom	x (Å)	y (Å)	z (Å)	x0 (Å)	y0 (Å)	z0 (Å)	Fx (eV/Å)	Fy (eV/Å)	Fz (eV/Å)	work (eV)
C1	0.376	-0.631	-2.283	0.372	-0.662	-2.434	11.228	-3.036	-8.475	0.664
C2	-0.715	-0.668	-1.794	-0.757	-0.705	-1.727	-11.095	-0.163	5.929	0.435
C3	-1.263	0.567	-0.994	-1.246	0.424	-0.881	-0.528	-7.335	2.941	0.686
N4	-1.817	-0.065	0.401	-1.804	-0.001	0.375	-1.415	3.243	-4.783	0.157
C5	-0.924	-0.348	1.354	-0.914	-0.340	1.395	-0.707	1.033	3.180	0.066
C6	0.400	-0.363	1.309	0.394	-0.551	1.248	0.064	-2.490	1.209	0.197
O7	1.079	-1.053	2.449	1.110	-0.946	2.373	-0.950	2.945	-4.195	0.302
C8	2.488	-1.059	2.129	2.444	-1.108	2.212	-13.731	-1.257	24.968	1.369
C9	2.934	-1.366	3.505	3.080	-1.515	3.506	5.385	-5.065	0.252	0.771
O10	2.960	-1.094	1.226	3.018	-0.939	1.169	11.775	0.147	-23.460	1.021
S11	-2.710	1.110	-1.650	-2.683	1.214	-1.741	-0.545	4.620	-1.851	0.317
C12	-1.713	2.333	-2.757	-1.701	2.303	-2.774	1.026	-1.429	1.750	0.013
O13	-3.319	2.128	-0.713	-3.334	2.066	-0.711	-0.057	-1.397	-0.006	0.044
H14	1.081	0.173	-2.379	1.031	0.197	-2.389	-0.151	0.597	0.399	0.009
H15	0.814	-1.555	-3.106	0.677	-1.490	-3.054	-1.358	2.343	2.945	0.246
H16	-1.382	-1.568	-1.630	-1.400	-1.576	-1.755	0.851	1.078	-0.805	0.038
H17	-0.449	1.123	-0.820	-0.470	1.194	-0.761	2.395	3.083	0.747	0.106
H18	-2.537	0.694	0.575	-2.514	0.656	0.684	0.936	-1.337	0.978	0.089
H19	-1.465	-0.360	2.314	-1.369	-0.466	2.368	0.668	-0.624	-0.137	0.061
H20	0.829	-0.414	0.329	0.964	-0.484	0.338	0.990	0.043	0.032	0.065
H21	2.851	-0.663	4.287	2.985	-0.702	4.224	0.121	1.043	0.397	-0.025
H22	2.537	-2.403	3.965	2.570	-2.382	3.918	0.327	2.439	-1.502	0.066
H23	4.140	-1.742	3.214	4.127	-1.735	3.338	-2.867	1.445	1.655	0.126
H24	-1.070	1.763	-3.380	-1.029	1.705	-3.387	0.407	-0.639	-0.890	0.030
H25	-2.477	2.766	-3.286	-2.397	2.850	-3.404	-1.473	1.458	-1.345	0.082
H26	-1.039	3.041	-2.202	-1.154	2.987	-2.128	-1.294	-0.745	0.067	0.097

Sum of the work: 7.034 eV. Energy above the relaxed shape: 7.130 eV

**N#C/C=C\C=C/C=O**

atom	x (Å)	y (Å)	z (Å)	x0 (Å)	y0 (Å)	z0 (Å)	Fx (eV/Å)	Fy (eV/Å)	Fz (eV/Å)	work (eV)
N1	-3.214	-1.563	-1.193	-3.171	-1.532	-1.165	2.217	0.439	-0.271	0.051
C2	-2.071	-1.323	-1.362	-2.057	-1.305	-1.388	-0.508	-0.035	-0.059	-0.003
C3	-0.636	-1.009	-1.638	-0.683	-1.020	-1.661	-2.869	-1.568	-1.579	0.094
C4	0.120	-0.337	-0.807	0.109	-0.358	-0.796	1.551	0.528	1.019	-0.008
C5	-0.362	0.093	0.482	-0.365	0.119	0.487	0.987	1.212	1.245	0.017
C6	0.383	0.794	1.410	0.366	0.792	1.399	-0.893	-1.009	-1.749	0.018
C7	1.780	1.201	1.247	1.786	1.175	1.277	0.837	0.138	0.810	0.013
O8	2.519	0.929	0.323	2.511	0.916	0.340	-0.244	0.042	-0.115	0.000
H9	-0.282	-1.366	-2.607	-0.301	-1.364	-2.611	-0.102	0.135	0.396	0.000
H10	1.169	-0.182	-1.080	1.139	-0.173	-1.060	-0.529	0.153	0.268	0.011
H11	-1.396	-0.108	0.741	-1.402	-0.087	0.723	0.036	-0.117	-0.120	0.000
H12	-0.110	1.070	2.312	-0.114	1.094	2.321	-0.131	0.229	0.598	0.006
H13	2.207	1.764	2.120	2.180	1.745	2.134	-0.354	-0.145	-0.441	0.003

Sum of the work: 0.202 eV. Energy above the relaxed shape: 0.205 eV